Computed vibrations (isolated molecules, harmonic):

C[S@@](=O)C[P@@H][S@@](C)=O, C3H9O2PS2:

Vibrational wavenumbers, cm⁻¹: 37, 49, 67, 143, 181, 216, 222, 228, 277, 308, 354, 369, 382, 424, 659, 681, 698, 751, 761, 805, 922, 950, 953, 974, 989, 1076, 1103, 1151, 1198, 1332, 1332, 1416, 1452, 1455, 1473, 1475, 2398, 2984, 3043, 3043, 3102, 3148, 3152, 3157, 3158
Zero-point energy: 3.351 eV
Entropy at 298.15 K (vibrations below 60 cm^-1 counted as 60): 440.8 J/(mol K)
Rotational constants (GHz): 2.550, 0.615, 0.561

C[S@@](=O)C[P@H][S@@](C)=O, C3H9O2PS2:

Vibrational wavenumbers, cm⁻¹: 49, 56, 81, 147, 166, 192, 206, 250, 288, 309, 332, 343, 411, 449, 620, 688, 693, 738, 752, 784, 910, 951, 953, 968, 978, 1081, 1098, 1123, 1214, 1331, 1343, 1425, 1448, 1452, 1463, 1475, 2420, 3041, 3049, 3055, 3129, 3148, 3154, 3154, 3165
Zero-point energy: 3.353 eV
Entropy at 298.15 K (vibrations below 60 cm^-1 counted as 60): 439.9 J/(mol K)
Rotational constants (GHz): 2.323, 0.725, 0.647

C[S@](=O)C[P@@H][S@@](C)=O, C3H9O2PS2:

Vibrational wavenumbers, cm⁻¹: 49, 61, 78, 153, 190, 192, 223, 239, 303, 312, 334, 378, 412, 451, 615, 681, 693, 743, 758, 786, 906, 951, 954, 970, 979, 1075, 1102, 1145, 1219, 1332, 1340, 1414, 1440, 1452, 1466, 1474, 2436, 3017, 3042, 3052, 3120, 3147, 3158, 3160, 3163
Zero-point energy: 3.358 eV
Entropy at 298.15 K (vibrations below 60 cm^-1 counted as 60): 437.1 J/(mol K)
Rotational constants (GHz): 2.390, 0.736, 0.648

C[S@](=O)C[P@H][S@@](C)=O, C3H9O2PS2:

Vibrational wavenumbers, cm⁻¹: 43, 54, 100, 111, 146, 208, 219, 246, 291, 298, 336, 343, 410, 459, 668, 684, 690, 716, 750, 776, 910, 951, 954, 968, 977, 1088, 1099, 1121, 1182, 1330, 1333, 1433, 1452, 1457, 1473, 1476, 2426, 3041, 3042, 3058, 3129, 3148, 3150, 3155, 3158
Zero-point energy: 3.351 eV
Entropy at 298.15 K (vibrations below 60 cm^-1 counted as 60): 441.0 J/(mol K)
Rotational constants (GHz): 2.921, 0.578, 0.560

C[S@@](=O)C[P@@H][SiH3], C2H9OPSSi:

Vibrational wavenumbers, cm⁻¹: 45, 84, 159, 185, 218, 238, 271, 356, 373, 449, 510, 587, 636, 698, 726, 746, 826, 871, 915, 946, 950, 971, 981, 1072, 1114, 1174, 1332, 1421, 1454, 1473, 2220, 2250, 2302, 2404, 3041, 3043, 3116, 3150, 3158
Zero-point energy: 2.881 eV
Entropy at 298.15 K (vibrations below 60 cm^-1 counted as 60): 395.6 J/(mol K)
Rotational constants (GHz): 3.270, 1.178, 0.983

C[S@@](=O)C[P@H][SiH3], C2H9OPSSi:

Vibrational wavenumbers, cm⁻¹: 52, 98, 166, 184, 214, 253, 291, 338, 429, 453, 525, 590, 618, 691, 725, 741, 808, 874, 916, 946, 953, 968, 978, 1081, 1103, 1190, 1335, 1431, 1457, 1471, 2215, 2251, 2299, 2406, 3044, 3057, 3123, 3151, 3160
Zero-point energy: 2.888 eV
Entropy at 298.15 K (vibrations below 60 cm^-1 counted as 60): 392.2 J/(mol K)
Rotational constants (GHz): 3.033, 1.304, 1.083